**Calculated conformers (gas phase, atoms numbered as in the SMILES, hydrogens last, ±0.1 kcal/mol)**

O=[N+]([O-])/C(=C\C1CC1)C1CC1:

conformer	shape	ΔE (kcal/mol)
1	O1-N2-C4-C5 -57°; C4-C5-C6-C7 -48°; N2-C4-C9-C10 -79°	0.00
2	O1-N2-C4-C5 58°; C4-C5-C6-C7 117°; N2-C4-C9-C10 -156°	0.64

C#CC/C=C/B(O)O:

conformer	shape	ΔE (kcal/mol)
1	C2-C3-C4-C5 -125°; C4-C5-B6-O7 -180°; C5-B6-O7-H14 0°; C5-B6-O8-H15 -180°	0.00
2	C2-C3-C4-C5 -126°; C4-C5-B6-O7 177°; C5-B6-O7-H14 180°; C5-B6-O8-H15 -2°	0.19
3	C2-C3-C4-C5 -125°; C4-C5-B6-O7 180°; C5-B6-O7-H14 180°; C5-B6-O8-H15 -180°	2.41

CC(=O)CCOC(=S)Cc1cccs1:

conformer	shape	ΔE (kcal/mol)
1	C1-C2-C4-C5 144°; C2-C4-C5-O6 -65°; C4-C5-O6-C7 -81°; C5-O6-C7-S8 -8°; O6-C7-C9-C10 -72°	0.00
2	C1-C2-C4-C5 46°; C2-C4-C5-O6 55°; C4-C5-O6-C7 -164°; C5-O6-C7-S8 -8°; O6-C7-C9-C10 -67°	0.53
3	C1-C2-C4-C5 38°; C2-C4-C5-O6 57°; C4-C5-O6-C7 -167°; C5-O6-C7-S8 -7°; O6-C7-C9-C10 -65°	0.83
4	C1-C2-C4-C5 -135°; C2-C4-C5-O6 67°; C4-C5-O6-C7 -178°; C5-O6-C7-S8 -5°; O6-C7-C9-C10 -74°	1.39
5	C1-C2-C4-C5 -178°; C2-C4-C5-O6 -174°; C4-C5-O6-C7 -82°; C5-O6-C7-S8 -4°; O6-C7-C9-C10 -77°	1.43